Geometry and vibrations (calculated, isolated molecules, Å, at the energy minimum)

COC(=O)C[C@](C)(c1ncc[nH]1)[C@@H]1CO1, C10H14N2O3

29
COC(=O)C[C@](C)(c1ncc[nH]1)[C@@H]1CO1
C -1.15 0.89 0.35
C 1.79 -3.15 -1.09
C -3.02 1.83 -0.08
H -0.17 1.99 -1.76
C 0.53 -0.72 1.35
H 2.25 0.68 -0.30
C 1.19 0.79 -0.52
C 0.80 1.52 -1.72
C -3.23 0.49 -0.26
O 0.77 0.08 -1.69
N -2.02 -0.10 0.03
C 0.30 0.67 0.70
H 1.27 -2.76 -1.96
H 0.51 2.73 1.31
H -1.79 -1.08 -0.04
H 2.85 -3.29 -1.30
H 1.80 1.65 1.90
H -0.23 -0.90 2.11
H 1.58 1.94 -2.35
H 0.19 1.62 2.64
H 1.50 -0.70 1.84
H 1.34 -4.08 -0.77
H -3.73 2.64 -0.20
C 0.73 1.74 1.70
C 0.51 -1.87 0.38
H -4.09 -0.08 -0.54
O 1.74 -2.18 -0.03
O -0.48 -2.45 -0.00
N -1.73 2.08 0.30

Harmonic vibrations (cm^-1): 46, 72, 84, 92, 111, 144, 169, 192, 198, 240, 243, 268, 297, 308, 340, 399, 445, 500, 538, 563, 638, 672, 741, 754, 782, 798, 810, 867, 872, 894, 929, 935, 945, 978, 988, 1039, 1058, 1095, 1117, 1128, 1144, 1159, 1168, 1177, 1184, 1188, 1210, 1222, 1256, 1291, 1305, 1336, 1371, 1409, 1416, 1441, 1475, 1479, 1488, 1494, 1497, 1501, 1505, 1518, 1533, 1592, 1768, 3040, 3069, 3071, 3115, 3118, 3124, 3130, 3150, 3157, 3185, 3225, 3259, 3287, 3506
Zero-point energy: 6.500 eV
Entropy at 298.15 K (vibrations below 60 cm^-1 counted as 60): 498.0 J/(mol K)
Rotational constants (GHz): 0.983, 0.496, 0.443

O=C(C[C@H]1CCCN1B(O)O)c1ccc2ccccc2c1, C16H18BNO3

39
O=C(C[C@H]1CCCN1B(O)O)c1ccc2ccccc2c1
C -1.29 1.95 -4.29
H 2.01 3.73 -3.29
C 1.39 1.63 -1.71
H 2.18 -1.78 4.87
H 1.06 -1.78 0.41
C -1.74 -1.13 2.35
C -0.99 0.35 -2.43
H 0.22 -2.91 4.35
H -0.42 -1.34 4.87
N 0.52 -1.33 2.97
O 2.66 -1.33 4.18
H -1.90 -0.16 -2.69
C -0.26 -0.11 -1.36
B 1.88 -1.01 3.08
C 1.09 3.23 -3.57
H -2.21 1.45 -4.56
H -0.33 -2.82 0.78
C -0.78 -1.30 -0.61
C -0.31 -0.93 1.83
H 1.52 0.20 -0.14
H -1.42 3.40 -5.84
O -1.82 -1.83 -0.94
H -1.54 -3.23 2.78
H 0.69 4.54 -5.21
H -2.06 -0.23 2.88
H -2.43 -2.36 4.03
C 0.95 0.54 -0.99
C -0.85 3.03 -5.00
O 2.49 -0.34 2.04
C -0.02 -1.80 0.59
C -0.27 -2.00 4.00
C -0.55 1.46 -3.18
H 3.42 -0.18 2.24
C 0.65 2.11 -2.82
H -0.12 0.11 1.59
C -1.60 -2.29 3.32
C 0.35 3.68 -4.64
H -2.45 -1.32 1.54
H 2.30 2.13 -1.43

Harmonic vibrations (cm^-1): 19, 36, 44, 69, 84, 89, 134, 136, 145, 184, 192, 226, 248, 302, 326, 350, 368, 398, 418, 428, 479, 487, 496, 498, 511, 523, 567, 572, 608, 625, 636, 666, 685, 714, 761, 780, 783, 829, 838, 858, 877, 886, 904, 916, 943, 950, 961, 977, 981, 996, 998, 1001, 1011, 1034, 1035, 1058, 1079, 1114, 1133, 1155, 1161, 1170, 1188, 1189, 1219, 1224, 1233, 1258, 1281, 1285, 1287, 1309, 1330, 1347, 1358, 1385, 1391, 1392, 1400, 1408, 1421, 1470, 1488, 1496, 1505, 1509, 1514, 1537, 1552, 1616, 1639, 1673, 1729, 2994, 3046, 3050, 3063, 3067, 3072, 3120, 3126, 3129, 3175, 3177, 3180, 3189, 3194, 3201, 3206, 3880, 3902
Zero-point energy: 8.732 eV
Entropy at 298.15 K (vibrations below 60 cm^-1 counted as 60): 576.2 J/(mol K)
Rotational constants (GHz): 0.685, 0.149, 0.128

C=C[C@H](OC(=O)CC(C)=O)c1ccc(Cl)cc1, C13H13ClO3

30
C=C[C@H](OC(=O)CC(C)=O)c1ccc(Cl)cc1
H 1.04 1.68 1.06
C -1.34 1.02 -0.07
H -1.72 -3.36 0.67
O 0.42 -2.80 2.66
C -1.57 -1.32 0.17
C -1.64 2.22 0.77
O -1.84 -1.43 -0.99
H -2.09 3.13 2.60
H -1.66 3.16 0.22
H -1.93 -2.27 2.06
C -1.38 -2.45 1.15
C 1.40 0.84 -2.70
H 2.06 -2.87 0.73
H -2.11 0.89 -0.83
Cl 4.07 1.22 -2.69
H 3.28 1.73 -0.02
C 1.08 -2.56 0.38
C 0.01 1.11 -0.74
H 1.52 0.60 -3.75
H 1.15 -1.53 0.01
C 2.51 1.17 -1.94
H 0.75 -3.18 -0.45
O -1.36 -0.14 0.79
H -1.86 1.30 2.65
C 0.10 -2.62 1.51
C 1.14 1.44 0.01
H -0.72 0.51 -2.66
C 2.40 1.48 -0.59
C -1.88 2.22 2.08
C 0.15 0.80 -2.09

Harmonic vibrations (cm^-1): 18, 29, 35, 46, 70, 77, 96, 129, 150, 168, 191, 217, 267, 293, 332, 365, 371, 415, 424, 457, 476, 521, 540, 581, 620, 639, 656, 734, 741, 748, 814, 845, 848, 864, 884, 936, 954, 969, 974, 987, 1016, 1026, 1036, 1037, 1053, 1119, 1122, 1132, 1168, 1197, 1224, 1226, 1282, 1286, 1317, 1318, 1324, 1357, 1376, 1400, 1442, 1455, 1460, 1469, 1486, 1530, 1623, 1645, 1697, 1774, 1800, 3036, 3077, 3082, 3108, 3153, 3160, 3166, 3172, 3188, 3195, 3213, 3215, 3257
Zero-point energy: 6.317 eV
Entropy at 298.15 K (vibrations below 60 cm^-1 counted as 60): 558.8 J/(mol K)
Rotational constants (GHz): 0.565, 0.274, 0.228

OC[C@H]1CN(Br)CCO1, C5H10BrNO2

19
OC[C@H]1CN(Br)CCO1
H -0.03 -1.65 1.54
H 2.36 -1.07 1.53
C -0.73 -0.08 -0.42
H -2.90 0.67 0.54
H -1.04 -1.13 -0.54
H 0.27 -0.31 2.67
C 0.27 -0.60 1.62
C -1.78 0.83 -1.01
H 0.93 1.17 -0.97
H 1.97 0.63 1.17
C 1.65 -0.41 1.03
O -3.04 0.62 -0.41
N 1.57 -0.78 -0.38
H -1.46 1.87 -0.90
O -0.68 0.22 0.96
H -1.90 0.62 -2.08
C 0.63 0.12 -1.06
Br 3.29 -0.54 -1.16
H 0.60 -0.15 -2.12

Harmonic vibrations (cm^-1): 89, 122, 154, 192, 236, 281, 303, 371, 411, 423, 496, 520, 579, 710, 829, 894, 912, 969, 986, 1085, 1093, 1106, 1126, 1145, 1154, 1190, 1238, 1241, 1290, 1305, 1313, 1366, 1381, 1391, 1406, 1419, 1450, 1488, 1498, 1503, 1509, 2990, 2997, 3010, 3022, 3024, 3102, 3109, 3110, 3121, 3816
Zero-point energy: 4.307 eV
Entropy at 298.15 K (vibrations below 60 cm^-1 counted as 60): 397.3 J/(mol K)
Rotational constants (GHz): 2.829, 0.515, 0.448